Geometry (computed, isolated molecules, Å, at the energy minimum)

23
C8H10BNO3
H -2.17 -0.08 -1.64
O 0.81 1.35 4.28
C -0.46 -0.07 -0.51
H 3.36 0.24 2.77
H -2.72 -0.40 -3.72
H -1.42 -0.74 -4.88
C -1.84 -1.01 -3.92
H 2.58 -0.29 0.90
C 1.53 -0.06 0.82
O 2.89 0.61 3.51
H -2.13 -2.05 -3.95
C -0.51 0.76 1.75
H -1.07 1.19 2.57
H 1.34 1.52 5.06
C -0.75 -0.85 -2.88
N -1.19 -0.32 -1.69
H 1.44 -0.78 -1.20
C 0.90 -0.35 -0.38
H -2.22 0.70 0.46
O 0.39 -1.18 -3.09
C 0.85 0.50 1.91
B 1.56 0.82 3.27
C -1.16 0.49 0.56
SMILES: CC(=O)Nc1ccc(B(O)O)cc1

15
C3H6F3NS2
N -1.61 -1.59 1.15
H 0.72 2.02 -2.00
H 0.43 -1.33 1.23
C 0.76 1.23 -1.26
H 1.68 0.66 -1.39
H -2.32 -2.11 0.64
S 0.03 -1.72 -1.12
S -0.66 0.14 -1.53
F 1.85 2.68 0.22
F 0.84 1.00 1.10
F -0.30 2.64 0.30
C -0.30 -1.92 0.69
C 0.78 1.89 0.10
H -1.80 -0.61 1.02
H -0.10 -2.98 0.85
SMILES: NCSSCC(F)(F)F